## Computed conformers of CC(C)/C(=N\O)[C@H]1C[C@@H](NO)CS1 (isolated molecules, atoms numbered as in the SMILES, hydrogens last, ±0.4 kJ/mol)

conformer,shape,relative energy (kJ/mol)
1,C1-C2-C4-N5 154°; C4-N5-O6-H21 -177°; C2-C4-C7-C8 180°; C8-C9-N10-O11 -64°; C9-N10-O11-H27 96°; hydrogen bond O11-H···N5 1.98 Å,0.00
2,C1-C2-C4-N5 63°; C4-N5-O6-H21 -179°; C2-C4-C7-C8 -60°; C8-C9-N10-O11 -170°; C9-N10-O11-H27 -125°,4.55
3,C1-C2-C4-N5 92°; C4-N5-O6-H21 -180°; C2-C4-C7-C8 154°; C8-C9-N10-O11 169°; C9-N10-O11-H27 125°,5.39
4,C1-C2-C4-N5 -64°; C4-N5-O6-H21 -179°; C2-C4-C7-C8 -60°; C8-C9-N10-O11 69°; C9-N10-O11-H27 -125°,5.53
5,C1-C2-C4-N5 -65°; C4-N5-O6-H21 180°; C2-C4-C7-C8 -59°; C8-C9-N10-O11 -57°; C9-N10-O11-H27 -125°,6.65